**Geometry, calculated (isolated molecules, Å, at the energy minimum)**

C[P@](CNCS(C)(=O)=O)c1noc(Br)n1, C6H11BrN3O3PS

26
C6H11BrN3O3PS
H 1.2949 -3.2128 -0.2855
C 0.7230 -0.3388 -0.8196
N 0.1094 -0.0272 -2.1067
O -1.8581 3.2882 -2.0551
S -0.8441 2.4838 -1.4333
H 0.9401 0.5435 -0.2098
P -0.3869 -1.4769 0.1350
O 1.5252 -1.7287 3.5465
N 1.0424 -2.3220 2.3551
H 1.6696 -0.8449 -1.0095
C 1.2059 -0.4431 3.4496
C 0.2210 -3.1063 -0.4259
O 0.5465 2.8155 -1.5901
H 0.7966 0.4103 -2.7064
H -0.5173 1.7786 0.8215
H -1.4475 0.9629 -3.0655
H -2.2396 2.0848 0.4197
N 0.5763 -0.1051 2.3758
C -1.2149 2.4248 0.2949
H -1.8502 0.3290 -1.4611
H -0.0230 -3.1913 -1.4842
H -0.2921 -3.8990 0.1139
C 0.4971 -1.3235 1.7154
H -1.1169 3.4509 0.6430
C -1.0656 0.7920 -2.0598
Br 1.7083 0.6552 4.8418

Rotational constants (GHz): 0.527, 0.185, 0.145

C[P@](CNN)[C@H]1CNC[C@@H]1C(N)=O, C7H17N4OP

30
C7H17N4OP
H 1.7504 -0.1721 -0.1375
H -2.2183 1.5153 2.0493
H 2.1526 0.8810 2.1270
H -1.4799 -2.0201 0.9193
C -0.0525 1.7760 -1.0599
H 0.8533 -2.9967 0.4263
H -1.7901 1.3005 -3.6805
H 0.9945 1.6158 -1.3565
C 0.9290 -2.1508 -0.2642
C -1.1353 -1.2378 0.2324
C -0.1223 -0.3402 0.9702
H -2.0034 -0.6977 -0.1397
N -0.9130 1.5191 -3.2296
C 2.1940 -1.1360 1.7001
H -2.5812 1.3902 0.3077
N -0.3541 -1.7931 -0.8761
H 1.6734 -2.3855 -1.0218
H 3.1150 -0.1013 3.1847
C 1.2666 -0.8941 0.5255
H -0.2450 2.8419 -1.1983
H -0.2406 -0.4840 2.0472
H -2.0929 2.9373 1.0153
O 2.5580 -2.2446 2.0453
C -1.9422 1.8596 1.0529
N 2.5909 -0.0011 2.3346
P -0.1707 1.4997 0.7591
H -0.1807 1.0288 -3.7357
H -0.8107 -2.6029 -1.2753
N -0.9986 1.0393 -1.8784
H -0.7462 0.0537 -1.8434

Rotational constants (GHz): 1.013, 0.484, 0.411

C[P@](CNO)[C@]1(N)CSCN1, C5H14N3OPS

25
C5H14N3OPS
H -1.0136 2.9407 2.0180
N -1.3235 0.2270 -0.7114
C 0.4907 -2.1274 0.4998
S -0.3158 3.3511 -0.2674
C 1.5266 -1.0114 -1.8206
P 1.3608 -0.5849 -0.0414
N -0.3257 1.1363 1.1994
C -1.0723 2.3761 1.0922
H 0.5737 -1.2846 -2.2773
C -0.0546 0.6615 -0.1652
H 1.9630 -0.1779 -2.3681
H 1.5280 1.9600 -0.9303
N -0.0066 -2.0017 1.8649
H 2.2065 -1.8582 -1.9110
H -1.6599 -0.5929 -0.2198
H -1.1238 -0.4719 1.9344
H -0.1969 -2.9266 2.2289
H -1.2513 0.0227 -1.6975
H -0.3008 -2.4205 -0.2012
H 0.1531 1.7672 -2.0359
H 1.2563 -2.9080 0.4944
H -2.1045 2.1579 0.8406
C 0.4437 1.8664 -0.9914
H 0.5655 1.3193 1.6505
O -1.3187 -1.4201 1.8152

Rotational constants (GHz): 1.307, 0.638, 0.496

C[P@](CNO)c1ccc2c(OC(F)(F)F)cc(C(F)(F)F)cc2n1, C13H11F6N2O2P

35
C13H11F6N2O2P
C -1.1712 0.6188 -0.1588
C 1.5389 0.3926 0.2146
N 3.4604 0.6629 3.0859
C -4.1469 0.3566 1.1994
H 4.4405 -0.9617 2.1298
H 4.2122 1.3103 2.8696
C -2.5495 0.6959 -0.4678
C 3.7388 -1.1486 -0.5987
C -2.7207 -0.5608 -3.9886
F -4.7736 1.0293 2.1444
H -0.1132 -0.6188 -3.1600
N 1.0517 0.0295 -0.9549
H 3.5084 -0.9297 -1.6379
F -3.4008 0.4456 -4.5533
C -0.6209 1.0053 1.0853
H 3.1566 -2.0138 -0.2847
F -3.5827 -1.5767 -3.8488
H 1.1968 1.1882 2.2009
H 3.1309 0.3087 4.9228
F -5.0545 -0.2528 0.4398
P 3.3600 0.3342 0.4033
H -1.2670 1.3816 1.8648
C -2.1448 -0.1526 -2.6648
O 3.8638 0.0906 4.3434
H -4.0976 0.4236 -1.8989
C -0.8038 -0.2519 -2.4162
C -3.0428 0.3345 -1.6868
C -0.2909 0.1387 -1.1552
C 0.7285 0.8991 1.2697
C 3.4968 -0.4058 2.0965
F -3.4078 -0.5949 1.7687
O -3.3953 1.2371 0.5029
H 4.8020 -1.3661 -0.5098
H 2.6820 -1.1020 2.2974
F -1.7845 -0.9472 -4.8538

Rotational constants (GHz): 0.274, 0.122, 0.089

C[P@](CNO)c1ccc2c(n1)CCC[C@H](S(C)(=O)=O)C2, C13H21N2O3PS

41
C13H21N2O3PS
C 1.3182 1.5014 4.1498
H 0.5336 3.0197 -1.8060
H -0.4459 -1.3495 -5.9803
C -0.9008 -1.3325 2.0987
H -2.6529 0.4897 -1.5512
P 0.3023 -0.0148 4.2645
S -1.4395 -0.8593 -3.9642
H -2.4044 -1.2497 -1.5540
H -0.9438 -2.1967 2.7478
C -0.8034 -0.1230 -2.4556
C 1.5954 -1.3330 4.1839
H 1.0885 -2.3030 4.1432
C -0.8020 0.9059 0.5405
C -1.9068 -0.2927 -1.3988
H 1.9026 1.5800 5.0665
C -1.4100 -1.3871 0.8111
H -1.6861 2.4804 -0.6104
H 0.3303 1.3694 -3.5111
C 0.2307 2.0226 -1.4835
H 0.7748 -1.2660 -4.6856
H -0.3131 2.9369 0.3933
C -0.3345 -0.1380 2.5465
H 1.9813 1.4953 3.2896
C -0.0998 -0.7863 -5.1166
H 1.1428 1.5036 -1.1779
H 2.1510 -1.2969 5.1219
H 0.0557 -0.7441 -2.1871
H 4.2077 -2.0407 3.0693
N -0.2917 0.9585 1.7772
O -2.5001 -0.0267 -4.4578
H -1.8464 -2.3024 0.4317
H 1.9923 -1.1664 2.2193
O -1.6887 -2.2479 -3.6960
C -1.3684 -0.2554 0.0031
H -1.2745 1.8781 -3.0192
C -0.6946 2.1652 -0.2716
H 0.6539 2.3597 4.0851
O 3.3091 -2.3670 2.9902
H 0.0993 0.2429 -5.3958
N 2.5279 -1.1562 3.0821
C -0.3903 1.3260 -2.6927

Rotational constants (GHz): 0.575, 0.129, 0.122

C[P@](CNO)c1ncccc1NN, C7H13N4OP

26
C7H13N4OP
H -2.7418 1.2094 1.4473
H 0.0793 -1.0471 1.8555
C -0.8248 0.4431 0.8381
C -1.8854 1.3411 0.8016
N -0.8514 -0.7006 1.6536
P 1.7352 -0.4534 0.0614
H 3.8304 -0.0867 -1.0520
H -2.6425 3.1186 -0.1426
C -1.8331 2.4053 -0.0885
O -0.9526 -2.2479 -0.8064
N 0.3041 1.6869 -0.8793
H -0.6476 3.3567 -1.6125
H -1.1807 -1.9945 0.0992
H 3.1623 1.4307 -0.4360
H -1.5908 0.2590 3.2545
H 2.2441 -2.2644 -1.4105
H 0.3889 -3.5505 -1.2713
C 2.9198 0.5029 -0.9493
H -2.5722 -0.8922 2.6224
N -1.6124 -0.6702 2.8461
H 0.9283 -1.2912 -2.1138
C -0.7246 2.5390 -0.9087
C 1.3032 -1.7515 -1.1931
N 0.3841 -2.7461 -0.6562
C 0.2671 0.6566 -0.0317
H 2.5131 0.7470 -1.9280

Rotational constants (GHz): 0.838, 0.653, 0.471